# Conformers, calculated (gas phase, atoms numbered as in the SMILES, hydrogens last, from a machine-learned potential, ±0.004 eV)

## CCO[C@](C)(O)C[C@H]1CCCCN1

| conformer | shape | relative energy (eV) |
| --- | --- | --- |
| 1 | C1-C2-O3-C4 158°; C2-O3-C4-C5 170°; O3-C4-O6-H22 70°; O3-C4-C7-C8 -30°; C4-C7-C8-C9 -170°; C7 on C8 equatorial; hydrogen bond N13-H···O3 2.30 Å | 0.000 |
| 2 | C1-C2-O3-C4 165°; C2-O3-C4-C5 53°; O3-C4-O6-H22 -66°; O3-C4-C7-C8 39°; C4-C7-C8-C9 57°; C7 on C8 equatorial | 0.048 |
| 3 | C1-C2-O3-C4 -165°; C2-O3-C4-C5 180°; O3-C4-O6-H22 66°; O3-C4-C7-C8 -52°; C4-C7-C8-C9 155°; C7 on C8 axial | 0.080 |
| 4 | C1-C2-O3-C4 177°; C2-O3-C4-C5 163°; O3-C4-O6-H22 -124°; O3-C4-C7-C8 169°; C4-C7-C8-C9 167°; hydrogen bond O6-H···N13 1.85 Å | 0.132 |
| 5 | C1-C2-O3-C4 171°; C2-O3-C4-C5 167°; O3-C4-O6-H22 62°; O3-C4-C7-C8 152°; C4-C7-C8-C9 60°; C7 on C8 equatorial | 0.134 |

## c1ccc(/N=N/[C@H]2C[C@H]3CCOC[C@H]3[C@H]3COCC[C@@H]3O2)cc1

| conformer | shape | relative energy (eV) |
| --- | --- | --- |
| 1 | C3-C4-N5-N6 10°; N5-N6-C7-C8 103° | 0.000 |
| 2 | C3-C4-N5-N6 -166°; N5-N6-C7-C8 -111° | 0.026 |
| 3 | C3-C4-N5-N6 -164°; N5-N6-C7-C8 106° | 0.056 |
| 4 | C3-C4-N5-N6 -178°; N5-N6-C7-C8 98° | 0.227 |

## CC(C)(C)[C@H](N)C(=O)OCO

| conformer | shape | relative energy (eV) |
| --- | --- | --- |
| 1 | C1-C2-C5-N6 53°; C2-C5-N6-H22 164°; C2-C5-C7-O8 85°; C5-C7-O9-C10 178°; C7-O9-C10-O11 -66°; hydrogen bond O11-H···O8 2.20 Å | 0.000 |
| 2 | C1-C2-C5-N6 -67°; C2-C5-N6-H22 164°; C2-C5-C7-O8 83°; C5-C7-O9-C10 177°; C7-O9-C10-O11 68°; hydrogen bond O11-H···O8 2.19 Å | 0.002 |

## NC(C[N+](=O)[O-])C[N+](=O)[O-]

| conformer | shape | relative energy (eV) |
| --- | --- | --- |
| 1 | H11-N1-C2-C3 167°; N1-C2-C3-N4 65°; C2-C3-N4-O5 -6°; N1-C2-C7-N8 175°; C2-C7-N8-O9 -82°; hydrogen bond N1-H···O5 2.26 Å | 0.000 |
| 2 | H11-N1-C2-C3 -68°; N1-C2-C3-N4 77°; C2-C3-N4-O5 134°; N1-C2-C7-N8 59°; C2-C7-N8-O9 -144°; hydrogen bond N1-H···O6 2.30 Å | 0.001 |
| 3 | H11-N1-C2-C3 76°; N1-C2-C3-N4 -55°; C2-C3-N4-O5 -57°; N1-C2-C7-N8 -179°; C2-C7-N8-O9 -73° | 0.014 |
| 4 | H11-N1-C2-C3 78°; N1-C2-C3-N4 -172°; C2-C3-N4-O5 -99°; N1-C2-C7-N8 74°; C2-C7-N8-O9 -78°; hydrogen bond N1-H···O9 2.22 Å | 0.024 |
| 5 | H11-N1-C2-C3 168°; N1-C2-C3-N4 -78°; C2-C3-N4-O5 -100°; N1-C2-C7-N8 -56°; C2-C7-N8-O9 116°; hydrogen bond N1-H···O6 2.26 Å | 0.028 |

## NS(=O)(=O)[C@]1(Br)CC[C@H]2[C@](Oc3nnsn3)(CNC1)OC[C@]2(F)Cl

| conformer | shape | relative energy (eV) |
| --- | --- | --- |
| 1 | H25-N1-S2-O3 -19°; N1-S2-C5-Br6 -60°; C9-C10-O11-C12 170°; C10-O11-C12-N13 -167° | 0.000 |
| 2 | H25-N1-S2-O3 8°; N1-S2-C5-Br6 63°; C9-C10-O11-C12 157°; C10-O11-C12-N13 31° | 0.012 |
| 3 | H25-N1-S2-O3 7°; N1-S2-C5-Br6 63°; C9-C10-O11-C12 153°; C10-O11-C12-N13 42° | 0.014 |
| 4 | H25-N1-S2-O3 16°; N1-S2-C5-Br6 57°; C9-C10-O11-C12 155°; C10-O11-C12-N13 32° | 0.080 |

## NS(=O)(=O)[C@]1(Br)CC[C@H]2[C@@](Oc3nnsn3)(CNC1)OC[C@]2(F)Cl

| conformer | shape | relative energy (eV) |
| --- | --- | --- |
| 1 | H25-N1-S2-O3 110°; N1-S2-C5-Br6 -60°; C9-C10-O11-C12 174°; C10-O11-C12-N13 8° | 0.000 |
| 2 | H25-N1-S2-O3 111°; N1-S2-C5-Br6 -60°; C9-C10-O11-C12 178°; C10-O11-C12-N13 -3° | 0.000 |
| 3 | H25-N1-S2-O3 20°; N1-S2-C5-Br6 57°; C9-C10-O11-C12 -174°; C10-O11-C12-N13 -22° | 0.001 |
| 4 | H25-N1-S2-O3 -21°; N1-S2-C5-Br6 -59°; C9-C10-O11-C12 -67°; C10-O11-C12-N13 9° | 0.016 |
| 5 | H25-N1-S2-O3 6°; N1-S2-C5-Br6 179°; C9-C10-O11-C12 -68°; C10-O11-C12-N13 11° | 0.052 |